**Conformers (computed, isolated molecules, atoms numbered as in the SMILES, hydrogens last, ±0.4 kJ/mol)**

**O=C(O)[C@H]1CCCNc2ccccc21**

conformer: shape, relative energy (kJ/mol)
1: O1-C2-O3-H15 -175°; O1-C2-C4-C5 95°, 0.00
2: O1-C2-O3-H15 -1°; O1-C2-C4-C5 23°, 5.05
3: O1-C2-O3-H15 -1°; O1-C2-C4-C5 -27°, 7.19
4: O1-C2-O3-H15 0°; O1-C2-C4-C5 -144°, 9.25
5: O1-C2-O3-H15 0°; O1-C2-C4-C5 138°, 11.48

**O=C(O)[C@H]1CCCOC1**

1: O1-C2-O3-H10 0°; O1-C2-C4-C5 -14°; C2 on C4 equatorial, 0.00
2: O1-C2-O3-H10 0°; O1-C2-C4-C5 -113°; C2 on C4 equatorial, 0.08
3: O1-C2-O3-H10 0°; O1-C2-C4-C5 104°; C2 on C4 equatorial, 3.45
4: O1-C2-O3-H10 0°; O1-C2-C4-C5 -6°, 20.61
5: O1-C2-O3-H10 178°; O1-C2-C4-C5 -22°; C2 on C4 equatorial, 20.82

**O=C(O)[C@H]1CCCc2onnc2[C@H]1F**

1: O1-C2-O3-H15 -1°; O1-C2-C4-C5 1°, 0.00
2: O1-C2-O3-H15 1°; O1-C2-C4-C5 176°, 4.59
3: O1-C2-O3-H15 -1°; O1-C2-C4-C5 -3°, 7.85
4: O1-C2-O3-H15 0°; O1-C2-C4-C5 -134°, 8.16
5: O1-C2-O3-H15 180°; O1-C2-C4-C5 92°, 15.43

**O=C(O)[C@H]1CCCc2onnc2[C@@H]1F**

1: O1-C2-O3-H15 -1°; O1-C2-C4-C5 16°, 0.00
2: O1-C2-O3-H15 0°; O1-C2-C4-C5 -81°, 11.53
3: O1-C2-O3-H15 0°; O1-C2-C4-C5 -89°, 13.08
4: O1-C2-O3-H15 1°; O1-C2-C4-C5 102°, 16.49
5: O1-C2-O3-H15 -1°; O1-C2-C4-C5 -66°, 17.69

**O=C(O)[C@H]1CCN[C@@](O)(/N=N/Cc2nnnn2C(=O)O)C1**

1: O1-C2-O3-H22 11°; O1-C2-C4-C5 -179°; N7-C8-O9-H29 133°; N7-C8-N10-N11 -135°; N10-N11-C12-C13 -43°; hydrogen bond O3-H···O19 1.93 Å; hydrogen bond O9-H···N11 1.90 Å; hydrogen bond O20-H···O1 1.67 Å, 0.00
2: O1-C2-O3-H22 0°; O1-C2-C4-C5 -115°; N7-C8-O9-H29 96°; N7-C8-N10-N11 -109°; N10-N11-C12-C13 -154°; C2 on C4 equatorial; O9 on C8 axial; N10 on C8 equatorial; hydrogen bond O9-H···N11 1.96 Å; hydrogen bond O20-H···N16 2.03 Å, 1.94
3: O1-C2-O3-H22 0°; O1-C2-C4-C5 -116°; N7-C8-O9-H29 106°; N7-C8-N10-N11 -116°; N10-N11-C12-C13 -152°; C2 on C4 equatorial; O9 on C8 axial; N10 on C8 equatorial; hydrogen bond O9-H···N11 1.92 Å; hydrogen bond O20-H···N16 2.03 Å, 2.18
4: O1-C2-O3-H22 13°; O1-C2-C4-C5 -165°; N7-C8-O9-H29 66°; N7-C8-N10-N11 -61°; N10-N11-C12-C13 -117°; hydrogen bond O3-H···O19 2.09 Å; hydrogen bond O20-H···O1 1.65 Å, 2.49
5: O1-C2-O3-H22 0°; O1-C2-C4-C5 -7°; N7-C8-O9-H29 60°; N7-C8-N10-N11 -89°; N10-N11-C12-C13 -134°; C2 on C4 equatorial; O9 on C8 axial; N10 on C8 equatorial; hydrogen bond O20-H···N16 2.03 Å, 3.77

**O=C(O)[C@H]1CCN[C@H]2CC[C@@H]3CCCNC[C@H]3[C@H]21**

1: O1-C2-O3-H19 -1°; O1-C2-C4-C5 -42°; C2 on C4 axial; C9 on C8 axial; C17 on C18 equatorial; N7 on C8 equatorial; C12 on C11 equatorial; C16 on C17 equatorial; C4 on C18 axial, 0.00
2: O1-C2-O3-H19 -1°; O1-C2-C4-C5 -38°, 10.33
3: O1-C2-O3-H19 -1°; O1-C2-C4-C5 4°, 13.17
4: O1-C2-O3-H19 0°; O1-C2-C4-C5 149°, 16.16